## Effects of one substituent (computed, isolated molecules, 298.15 K, machine-learned potential, ±2 kJ/mol)

### Addition of hydrogen cyanide to the carbonyl group with C#N

{"substituent": "4-methylphenyl", "molecule": "Cc1ccc(CC(=O)C(O)CC(=O)O)cc1", "product": "Cc1ccc(CC(O)(C#N)C(O)CC(=O)O)cc1", "reaction_enthalpy_kj_per_mol": -56.2}
{"substituent": "2-furyl", "molecule": "O=C(O)CC(O)C(=O)Cc1ccco1", "product": "N#CC(O)(Cc1ccco1)C(O)CC(=O)O", "reaction_enthalpy_kj_per_mol": -53.9}
{"substituent": "carboxymethyl", "molecule": "O=C(O)CCC(=O)C(O)CC(=O)O", "product": "N#CC(O)(CCC(=O)O)C(O)CC(=O)O", "reaction_enthalpy_kj_per_mol": -53.2}
{"substituent": "H", "molecule": "CC(=O)C(O)CC(=O)O", "product": "CC(O)(C#N)C(O)CC(=O)O", "reaction_enthalpy_kj_per_mol": -47.3}
{"substituent": "isopropyl", "molecule": "CC(C)CC(=O)C(O)CC(=O)O", "product": "CC(C)CC(O)(C#N)C(O)CC(=O)O", "reaction_enthalpy_kj_per_mol": -44.8}
{"substituent": "carboxy", "molecule": "O=C(O)CC(=O)C(O)CC(=O)O", "product": "N#CC(O)(CC(=O)O)C(O)CC(=O)O", "reaction_enthalpy_kj_per_mol": -40.4}

### Bond dissociation enthalpy

{"substituent": "ethyl", "molecule": "CCCCCCCC", "product": "[CH2]CC + [CH2]CCCC", "bond_dissociation_enthalpy_kj_per_mol": 368.8}
{"substituent": "cyclopropyl", "molecule": "CCCCCCC1CC1", "product": "[CH2]CC + [CH2]CCC1CC1", "bond_dissociation_enthalpy_kj_per_mol": 369.1}
{"substituent": "methoxy", "molecule": "CCCCCCOC", "product": "[CH2]CC + [CH2]CCOC", "bond_dissociation_enthalpy_kj_per_mol": 369.7}
{"substituent": "dimethylamino", "molecule": "CCCCCCN(C)C", "product": "[CH2]CC + [CH2]CCN(C)C", "bond_dissociation_enthalpy_kj_per_mol": 370.8}
{"substituent": "methyl", "molecule": "CCCCCCC", "product": "[CH2]CC + [CH2]CCC", "bond_dissociation_enthalpy_kj_per_mol": 371.1}
{"substituent": "ethynyl", "molecule": "C#CCCCCCC", "product": "C#CCC[CH2] + [CH2]CC", "bond_dissociation_enthalpy_kj_per_mol": 371.1}
{"substituent": "hydroxymethyl", "molecule": "CCCCCCCO", "product": "[CH2]CC + [CH2]CCCO", "bond_dissociation_enthalpy_kj_per_mol": 371.4}
{"substituent": "aminomethyl", "molecule": "CCCCCCCN", "product": "[CH2]CC + [CH2]CCCN", "bond_dissociation_enthalpy_kj_per_mol": 371.9}
{"substituent": "acetoxy", "molecule": "CCCCCCOC(C)=O", "product": "[CH2]CC + [CH2]CCOC(C)=O", "bond_dissociation_enthalpy_kj_per_mol": 373.2}
{"substituent": "chloro", "molecule": "CCCCCCCl", "product": "[CH2]CC + [CH2]CCCl", "bond_dissociation_enthalpy_kj_per_mol": 373.3}
{"substituent": "trifluoromethyl", "molecule": "CCCCCCC(F)(F)F", "product": "[CH2]CC + [CH2]CCC(F)(F)F", "bond_dissociation_enthalpy_kj_per_mol": 373.6}
{"substituent": "methylsulfonyl", "molecule": "CCCCCCS(C)(=O)=O", "product": "[CH2]CC + [CH2]CCS(C)(=O)=O", "bond_dissociation_enthalpy_kj_per_mol": 374.0}

### Hydrogenation of the C#C bond to C=C with [H][H]

{"substituent": "nitro", "molecule": "O=[N+]([O-])CC#CC1CCC1", "product": "O=[N+]([O-])CC=CC1CCC1", "reaction_enthalpy_kj_per_mol": -179.1}
{"substituent": "carboxy", "molecule": "O=C(O)CC#CC1CCC1", "product": "O=C(O)CC=CC1CCC1", "reaction_enthalpy_kj_per_mol": -170.5}
{"substituent": "4-chlorophenyl", "molecule": "Clc1ccc(CC#CC2CCC2)cc1", "product": "Clc1ccc(CC=CC2CCC2)cc1", "reaction_enthalpy_kj_per_mol": -165.9}
{"substituent": "methoxymethyl", "molecule": "COCCC#CC1CCC1", "product": "COCCC=CC1CCC1", "reaction_enthalpy_kj_per_mol": -162.0}
{"substituent": "H", "molecule": "propynylcyclobutane (CC#CC1CCC1)", "product": "CC=CC1CCC1", "reaction_enthalpy_kj_per_mol": -161.3}
{"substituent": "allyl", "molecule": "C=CCCC#CC1CCC1", "product": "C=CCCC=CC1CCC1", "reaction_enthalpy_kj_per_mol": -155.8}
{"substituent": "cyclopropyl", "molecule": "C(#CC1CCC1)CC1CC1", "product": "C(=CC1CCC1)CC1CC1", "reaction_enthalpy_kj_per_mol": -153.6}